## Bonds broken and formed, computed (isolated molecules, 298.15 K, bond dissociation enthalpies in kJ/mol, from a machine-learned potential, ±2 kJ/mol)

CN(C)CC=CCC#N + S (hydrogen sulfide) → N#CCC=CCS + CNC (dimethylamine); broken C-N in CN(C)CC=CCC#N 274, S-H in S (hydrogen sulfide) 380; formed C-S in N#CCC=CCS 253, N-H in CNC (dimethylamine) 393; ΔH 654 - 646 = 8 kJ/mol